## Acidities (calculated, gas phase, 298.15 K, ±0.02 eV)

### C[Si](C)(C)OC=CCC(=O)O

ion formed: atom, deprotonation enthalpy (eV)
C[Si](C)(C)OC=CCC(=O)[O-]: O, 14.810
C[Si](C)(C)OC=C[CH-]C(=O)O: C, 15.318

### C[Si](C)(C)OC=CCCO

C[Si](C)(C)OC=CCC[O-]: O, 16.204